## Bond dissociation enthalpy by substituent (computed, gas phase, 298.15 K, ±0.6 kcal/mol)

substituent,molecule,product,bond dissociation enthalpy (kcal/mol)
acetoxy,CC(=O)OC1CN(C2CC2)CCO1,CC(=O)O[C]1CN(C2CC2)CCO1 + [H],99.1
methylthio,CSC1CN(C2CC2)CCO1,CS[C]1CN(C2CC2)CCO1 + [H],93.1
hydroxy,OC1CN(C2CC2)CCO1,O[C]1CN(C2CC2)CCO1 + [H],95.8
dimethylamino,CN(C)C1CN(C2CC2)CCO1,CN(C)[C]1CN(C2CC2)CCO1 + [H],94.2
phenyl,c1ccc(C2CN(C3CC3)CCO2)cc1,c1ccc([C]2CN(C3CC3)CCO2)cc1 + [H],86.4
acetamido,CC(=O)NC1CN(C2CC2)CCO1,CC(=O)N[C]1CN(C2CC2)CCO1 + [H],96.9
aminomethyl,NCC1CN(C2CC2)CCO1,NC[C]1CN(C2CC2)CCO1 + [H],96.5
cyano,N#CC1CN(C2CC2)CCO1,N#C[C]1CN(C2CC2)CCO1 + [H],88.6
ethynyl,C#CC1CN(C2CC2)CCO1,C#C[C]1CN(C2CC2)CCO1 + [H],86.6
benzyl,c1ccc(CC2CN(C3CC3)CCO2)cc1,c1ccc(C[C]2CN(C3CC3)CCO2)cc1 + [H],95.7
mercapto,SC1CN(C2CC2)CCO1,S[C]1CN(C2CC2)CCO1 + [H],93.7
tert-butyl,CC(C)(C)C1CN(C2CC2)CCO1,CC(C)(C)[C]1CN(C2CC2)CCO1 + [H],96.0